# Computed enthalpies of isomers (gas phase, 298.15 K, ±0.9 kJ/mol)

## C11H13N5O

| isomer | relative enthalpy (kJ/mol) |
| --- | --- |
| O[C@@H](c1nnn[nH]1)[C@H]1CCc2cccnc2C1 | 0.0 |
| O[C@@H](c1nnn[nH]1)[C@@H]1CCc2cccnc2C1 | 7.1 |

## C8H9BrO2

| isomer | relative enthalpy (kJ/mol) |
| --- | --- |
| COC(=O)[C@H]1C=C[C@H](Br)C=C1 | 0.0 |
| COC(=O)[C@H]1C=C[C@@H](Br)C=C1 | 2.1 |

## C7H8OS2

| isomer | relative enthalpy (kJ/mol) |
| --- | --- |
| S/C=C/OCc1cccs1 | 12.0 |
| S/C=C\OCc1cccs1 | 0.0 |

## C6H10O2S

| isomer | relative enthalpy (kJ/mol) |
| --- | --- |
| CS[C@@H](C=O)C[C@@H]1CO1 | 1.1 |
| CS[C@@H](C=O)C[C@H]1CO1 | 0.0 |

## C8H9NO

| isomer | relative enthalpy (kJ/mol) |
| --- | --- |
| C/N=C/Oc1ccccc1 | 0.0 |
| C/N=C\Oc1ccccc1 | 4.4 |

## C10H17F2N

| isomer | relative enthalpy (kJ/mol) |
| --- | --- |
| C=C[C@@H](N/C=C\C(C)(C)C)C(F)F | 6.1 |
| C=C[C@@H](N/C=C/C(C)(C)C)C(F)F | 0.0 |